Reaction enthalpies from bond strengths, calculated (gas phase, 298.15 K, bond dissociation enthalpies in kJ/mol, ±2 kJ/mol):

NC(=O)CC(O)CC=O + hydrogen sulfide (S) -> O=CS + CC(O)CC(N)=O; broken C-C in NC(=O)CC(O)CC=O 357.6, S-H in hydrogen sulfide (S) 380.5; formed C-S in O=CS 309.2, C-H in CC(O)CC(N)=O 430.2; ΔH 738.1 - 739.4 = -1.3 kJ/mol

NC(=O)CC(O)CF + water (O) -> NC(=O)CO + OCCF; broken C-C in NC(=O)CC(O)CF 359.8, O-H in water (O) 496.4; formed C-O in NC(=O)CO 385.9, C-H in OCCF 399.0; ΔH 856.2 - 784.9 = 71.3 kJ/mol